Calculated heats of reaction (isolated molecules, 298.15 K, machine-learned potential, ±3 kJ/mol):

reaction: ΔH (kJ/mol) | ΔG (kJ/mol)
CSc1cc(F)[nH]n1 + nitric acid, O[N+](=O)[O-] = CSc1n[nH]c(F)c1[N+](=O)[O-] + water, O: -102 | -94
CSc1cc(O)[nH]n1 + nitric acid, O[N+](=O)[O-] = CSc1n[nH]c(O)c1[N+](=O)[O-] + water, O: -147 | -136
CSc1cc[nH]n1 + hydrogen peroxide, OO = CS(=O)c1cc[nH]n1 + water, O: -203 | -197